# Calculated heats of reaction (gas phase, 298.15 K, ±3 kJ/mol)

| reaction | type | ΔH (kJ/mol) |
| --- | --- | --- |
| C[Si](C)(C)c1cccc(F)c1 + ClCl (chlorine) → C[Si](C)(C)c1cc(F)ccc1Cl + Cl (hydrogen chloride) | chlorination of the aromatic ring | -123.6 |